Computed heats of reaction (gas phase, 298.15 K, from a machine-learned potential, ±2 kJ/mol):

reaction,type,heat of reaction (kJ/mol)
COC(=O)COCc1ccco1 + C (methane) -> COCC(=O)OC + Cc1ccco1 (2-methylfuran),exchange of groups with methane,15
COCB(O)O + ClCl (chlorine) -> COC(Cl)B(O)O + Cl (hydrogen chloride),chlorination of a saturated carbon,-132
COCC#N + ClCl (chlorine) -> COC(Cl)C#N + Cl (hydrogen chloride),chlorination of a saturated carbon,-115
COCC(=O)O + C (methane) -> CC(=O)O (acetic acid) + COC (dimethyl ether),exchange of groups with methane,7
COCC(C)C + ClCl (chlorine) -> COCC(C)CCl + Cl (hydrogen chloride),chlorination of a saturated carbon,-123
COCC=O + CO (methanol) -> COCC(O)OC,addition of methanol to the carbonyl group,-58
COCCN + ClCl (chlorine) -> COCC(N)Cl + Cl (hydrogen chloride),chlorination of a saturated carbon,-144
COCCOCOC + ClCl (chlorine) -> COCCOC(Cl)OC + Cl (hydrogen chloride),chlorination of a saturated carbon,-139
COCCOCS + ClCl (chlorine) -> COCC(Cl)OCS + Cl (hydrogen chloride),chlorination of a saturated carbon,-141
COCF + ClCl (chlorine) -> COC(F)Cl + Cl (hydrogen chloride),chlorination of a saturated carbon,-134
COCN + ClCl (chlorine) -> NCOCCl + Cl (hydrogen chloride),chlorination of a saturated carbon,-136
COCNC(C)=O + O (water) -> CC(=O)O (acetic acid) + COCN,hydrolysis of the C(=O)-N bond,15